## Reaction energies (calculated, isolated molecules, 298.15 K, ±3 kJ/mol)

{"reaction": "C#CC=COC + water (O) → C#CC(O)COC", "type": "addition of water to the C=C bond", "reaction_enthalpy_kj_per_mol": -8.3, "gibbs_energy_of_reaction_kj_per_mol": 36.6}
{"reaction": "C#CC=COC + chlorine (ClCl) → C#CC=COCCl + hydrogen chloride (Cl)", "type": "chlorination of a saturated carbon", "reaction_enthalpy_kj_per_mol": -120.7, "gibbs_energy_of_reaction_kj_per_mol": -118.7}
{"reaction": "N#Cc1c[nH]cc1N + methane (C) → hydrogen cyanide (C#N) + Cc1c[nH]cc1N", "type": "exchange of groups with methane", "reaction_enthalpy_kj_per_mol": 53.9, "gibbs_energy_of_reaction_kj_per_mol": 50.1}
{"reaction": "N#Cc1c[nH]cc1N + chlorine (ClCl) → N#Cc1c(N)c[nH]c1Cl + hydrogen chloride (Cl)", "type": "chlorination of the aromatic ring", "reaction_enthalpy_kj_per_mol": -107.7, "gibbs_energy_of_reaction_kj_per_mol": -106.4}
{"reaction": "CN(C)N1CCN(CN)CC1 + chlorine (ClCl) → CN(CCl)N1CCN(CN)CC1 + hydrogen chloride (Cl)", "type": "chlorination of a saturated carbon", "reaction_enthalpy_kj_per_mol": -143.2, "gibbs_energy_of_reaction_kj_per_mol": -141.5}
{"reaction": "CN(C)N1CCN(CN)CC1 + chlorine (ClCl) → CN(C)N1CCN(C(N)Cl)CC1 + hydrogen chloride (Cl)", "type": "chlorination of a saturated carbon", "reaction_enthalpy_kj_per_mol": -155.1, "gibbs_energy_of_reaction_kj_per_mol": -153.3}
{"reaction": "C=Cn1ccnc1 + hydrogen ([H][H]) → CCn1ccnc1", "type": "hydrogenation of the C=C bond", "reaction_enthalpy_kj_per_mol": -120.7, "gibbs_energy_of_reaction_kj_per_mol": -85.7}
{"reaction": "CC(=O)C(NC(=O)c1ccccc1)C(=O)O + water (O) → CC(=O)C(N)C(=O)O + benzoic acid (O=C(O)c1ccccc1)", "type": "hydrolysis of the C(=O)-N bond", "reaction_enthalpy_kj_per_mol": 20.3, "gibbs_energy_of_reaction_kj_per_mol": 10.4}
{"reaction": "CC(=O)C(NC(=O)c1ccccc1)C(=O)O + hydrogen cyanide (C#N) → CC(O)(C#N)C(NC(=O)c1ccccc1)C(=O)O", "type": "addition of hydrogen cyanide to the carbonyl group", "reaction_enthalpy_kj_per_mol": -35.6, "gibbs_energy_of_reaction_kj_per_mol": 13.2}
{"reaction": "C=C(C)COS(=O)(=O)c1ccccc1 + water (O) → CC(CO)COS(=O)(=O)c1ccccc1", "type": "addition of water to the C=C bond", "reaction_enthalpy_kj_per_mol": -31.0, "gibbs_energy_of_reaction_kj_per_mol": 15.3}
{"reaction": "C=C(C)COS(=O)(=O)c1ccccc1 + hydrogen bromide (Br) → CC(C)(Br)COS(=O)(=O)c1ccccc1", "type": "addition of hydrogen bromide to the C=C bond", "reaction_enthalpy_kj_per_mol": -81.1, "gibbs_energy_of_reaction_kj_per_mol": -33.5}
{"reaction": "CCCN(C)C(=O)COC(C)=O + chlorine (ClCl) → CCC(Cl)N(C)C(=O)COC(C)=O + hydrogen chloride (Cl)", "type": "chlorination of a saturated carbon", "reaction_enthalpy_kj_per_mol": -133.5, "gibbs_energy_of_reaction_kj_per_mol": -130.1}
{"reaction": "CCCN(C)C(=O)COC(C)=O + water (O) → acetic acid (CC(=O)O) + CCCN(C)C(=O)CO", "type": "hydrolysis of the C(=O)-O bond", "reaction_enthalpy_kj_per_mol": 0.2, "gibbs_energy_of_reaction_kj_per_mol": -7.6}
{"reaction": "CS(=O)(=O)CC(=O)CF + hydroxylamine (NO) → CS(=O)(=O)CC(CF)=NO + water (O)", "type": "oxime formation", "reaction_enthalpy_kj_per_mol": -57.1, "gibbs_energy_of_reaction_kj_per_mol": -49.0}
{"reaction": "CS(=O)(=O)CC(=O)CF + methylamine (CN) → CN=C(CF)CS(C)(=O)=O + water (O)", "type": "imine formation with methylamine", "reaction_enthalpy_kj_per_mol": -11.3, "gibbs_energy_of_reaction_kj_per_mol": -6.3}